# Computed electron affinities of radicals (gas phase, 298.15 K, ±2 kJ/mol)

| radical | anion | electron affinity (kJ/mol) |
| --- | --- | --- |
| [C]#CC1CCC(C#C)C1 | [C-]#CC1CCC(C#C)C1 | 298.2 |
| [C]#CC1CCC(C#N)C1 | [C-]#CC1CCC(C#N)C1 | 323.8 |
| C#CC1CC[C](C#N)C1 | C#CC1CC[C-](C#N)C1 | 128.6 |
| [C]#CC1CCC(C)C1 | [C-]#CC1CCC(C)C1 | 280.8 |